Calculated positions (Å) and forces (eV/Å, ±0.009), distorted molecules. Atoms in the order of the SMILES, hydrogens last

# C=CCCBOC(C)=O

Energy above the relaxed shape: 4.017 eV

atom	x (Å)	y (Å)	z (Å)	Fx (eV/Å)	Fy (eV/Å)	Fz (eV/Å)
C1	1.343	-2.508	-1.692	1.993	1.430	0.661
C2	0.666	-1.507	-1.055	7.981	-0.518	-2.785
C3	-0.593	-1.514	-0.630	-8.012	0.016	0.743
C4	-0.830	-1.386	0.945	3.061	1.212	-3.418
B5	-0.427	0.080	1.364	-1.950	-9.770	9.707
O6	-0.320	1.002	0.624	2.132	9.604	-6.867
C7	0.149	2.248	0.981	4.425	3.779	3.738
C8	-0.270	3.320	0.087	9.119	0.372	-2.817
O9	0.970	2.664	1.921	-3.939	-4.133	-3.760
H10	2.501	-2.356	-1.924	-2.833	-0.490	0.354
H11	0.888	-3.475	-1.841	0.041	-0.105	-0.229
H12	1.266	-0.610	-0.912	-0.042	0.107	0.109
H13	-1.046	-2.477	-0.984	-0.084	0.737	0.349
H14	-1.181	-0.654	-1.219	0.856	-1.603	1.425
H15	-0.188	-2.148	1.369	-0.120	-0.092	0.544
H16	-1.824	-1.618	1.014	-2.517	-0.483	1.010
H17	-0.378	0.241	2.577	0.298	0.190	-0.436
H18	-1.185	3.355	0.055	-9.788	0.688	-0.171
H19	-0.015	3.048	-1.043	-0.088	0.554	2.292
H20	0.184	4.313	0.385	-0.533	-1.492	-0.448

Bond to hydrogen, length, relaxed length, force on H away from its neighbour:
C1–H10 1.191 1.079 -2.887
C1–H11 1.079 1.083 0.108
C2–H12 1.089 1.086 0.079
C3–H13 1.122 1.091 -0.709
C3–H14 1.197 1.092 -2.274
C4–H15 1.083 1.094 0.207
C4–H16 1.023 1.098 2.623
B5–H17 1.225 1.189 -0.395
C8–H18 0.916 1.088 9.807
C8–H19 1.190 1.087 -2.322
C8–H20 1.132 1.084 -1.641

# C/N=C(/N)CO

Energy above the relaxed shape: 2.458 eV

atom	x (Å)	y (Å)	z (Å)	Fx (eV/Å)	Fy (eV/Å)	Fz (eV/Å)
C1	1.270	-1.185	-0.988	3.951	3.853	-3.142
N2	1.485	-0.029	-0.020	-6.617	0.252	0.164
C3	0.165	0.500	0.370	8.397	-3.295	-1.493
N4	0.263	1.508	1.228	6.306	-2.431	0.136
C5	-1.157	-0.024	-0.065	4.366	-0.976	-3.394
O6	-2.104	0.625	0.546	-4.542	1.382	3.479
H7	2.391	-1.360	-1.376	-2.543	-0.180	0.821
H8	0.714	-0.901	-1.971	0.691	-0.120	1.572
H9	0.843	-2.056	-0.676	-0.999	-2.362	1.456
H10	1.265	1.837	1.457	-2.885	-0.451	-0.611
H11	-0.549	1.904	1.257	-5.192	4.313	1.281
H12	-1.124	0.248	-1.171	-0.641	-0.426	1.035
H13	-1.100	-1.120	-0.040	-0.528	0.110	0.276
H14	-2.214	0.337	1.492	0.237	0.329	-1.580

Bond to hydrogen, length, relaxed length, force on H away from its neighbour:
C1–H7 1.199 1.087 -2.617
C1–H8 1.165 1.094 -1.686
C1–H9 1.019 1.095 2.883
N4–H10 1.079 1.006 -2.946
N4–H11 0.904 1.005 6.595
C5–H12 1.139 1.089 -1.125
C5–H13 1.098 1.093 -0.131
O6–H14 0.995 0.959 -1.624